**Computed bond lengths and angles of N[C@@H]1[C@@H](F)[C@@H]1/C=C\Oc1cc(COc2ccncc2)ccn1 (isolated molecules, atoms numbered as in the SMILES, hydrogens last)**

bond: length (Å)
N1-C2: 1.435
C2-C3: 1.483
C3-F4: 1.367
C3-C5: 1.495
C5-C6: 1.471
C6=C7: 1.332
C7-O8: 1.378
O8-C9: 1.355
C9:C10: 1.400
C10:C11: 1.378
C11-C12: 1.506
C12-O13: 1.416
O13-C14: 1.357
C14:C15: 1.390
C15:C16: 1.393
C16:N17: 1.331
N17:C18: 1.339
C18:C19: 1.383
C11:C20: 1.400
C20:C21: 1.380
C21:N22: 1.343
C5-C2: 1.529
N22:C9: 1.317
C19:C14: 1.393
N1-H23: 1.011
N1-H24: 1.010
C2-H25: 1.085
C3-H26: 1.080
C5-H27: 1.080
C6-H28: 1.080
C7-H29: 1.077
C10-H30: 1.080
C12-H31: 1.089
C12-H32: 1.093
C15-H33: 1.079
C16-H34: 1.082
C18-H35: 1.082
C19-H36: 1.080
C20-H37: 1.081
C21-H38: 1.082

angle: value (degrees)
N1-C2-C3: 116.6
N1-C2-C5: 117.5
C3-C2-C5: 59.5
C2-C3-F4: 117.9
C2-C3-C5: 61.8
F4-C3-C5: 117.4
C3-C5-C6: 120.7
C3-C5-C2: 58.7
C6-C5-C2: 120.7
C5-C6-C7: 124.4
C6-C7-O8: 119.6
C7-O8-C9: 119.1
O8-C9-C10: 115.2
O8-C9-N22: 120.1